Computed heats of reaction (gas phase, 298.15 K, from a machine-learned potential, ±0.7 kcal/mol)

reaction                                                         ΔH (kcal/mol)
C#CCC=CC(=O)OCC1CO1 + Br -> C#CCCC(Br)C(=O)OCC1CO1               -13.3
C#CCC=CC(=O)OCC1CO1 + BrBr -> C#CCC(Br)C(Br)C(=O)OCC1CO1         -22.4
C#CCCOC(=O)C=CBr + Cl -> C#CCCOC(=O)C(Cl)CBr                     -12.2
C#CCCOC(=O)C=CBr + BrBr -> C#CCCOC(=O)C(Br)C(Br)Br               -20.5
C=C(C)C=CC(=O)OCCc1ccccc1 + Cl -> C=C(C)CC(Cl)C(=O)OCCc1ccccc1   -7.9
C=C(C)C=CC(=O)OCCc1ccccc1 + C=C -> CC1=CC(C(=O)OCCc2ccccc2)CCC1  -37.8
C=C(C)COC(=O)C=CC#N + ClCl -> C=C(CCl)COC(=O)C=CC#N + Cl         -27.0
C=C(C)COC(=O)C=CC#N + O -> C=C(C)COC(=O)CC(O)C#N                 -8.6